Calculated positions (Å), relaxed molecules. Atoms in the order of the SMILES, hydrogens last

COC/C(O)=C/c1ccc(OC)cc1

Bonds of each atom but hydrogen, with their lengths:
C1: O2 1.419, H15 1.085, H16 1.093, H17 1.092
O2: C1 1.419, C3 1.417
C3: O2 1.417, C4 1.502, H18 1.093, H19 1.089
C4: C3 1.502, O5 1.362, C6 1.340
O5: C4 1.362, H20 0.966
C6: C4 1.340, C7 1.461, H21 1.083
C7: C6 1.461, C8 1.395, C14 1.406
C8: C7 1.395, C9 1.391, H22 1.083
C9: C8 1.391, C10 1.390, H23 1.079
C10: C9 1.390, O11 1.362, C13 1.396
O11: C10 1.362, C12 1.412
C12: O11 1.412, H24 1.091, H25 1.091, H26 1.086
C13: C10 1.396, C14 1.382, H27 1.082
C14: C7 1.406, C13 1.382, H28 1.078

C4=C6 Z: O5 and C7 on the same side

{"atoms": ["C", "O", "C", "C", "O", "C", "C", "C", "C", "C", "O", "C", "C", "C", "H", "H", "H", "H", "H", "H", "H", "H", "H", "H", "H", "H", "H", "H"],
 "positions": [[-0.998, 0.211, 4.465], [0.117, 1.086, 4.406], [0.138, 1.834, 3.203], [0.47, 0.953, 2.033], [1.488, 0.084, 2.285], [-0.152, 1.037, 0.849], [0.096, 0.293, -0.384], [-0.765, 0.497, -1.463], [-0.608, -0.17, -2.674], [0.44, -1.071, -2.822], [0.693, -1.783, -3.955], [-0.188, -1.585, -5.041], [1.318, -1.287, -1.759], [1.152, -0.618, -0.561], [-0.94, -0.312, 5.414], [-0.98, -0.512, 3.646], [-1.932, 0.775, 4.416], [-0.814, 2.345, 3.036], [0.92, 2.579, 3.343], [1.611, 0.079, 3.243], [-0.953, 1.764, 0.805], [-1.583, 1.199, -1.358], [-1.298, 0.026, -3.48], [-1.213, -1.845, -4.772], [-0.157, -0.552, -5.392], [0.157, -2.245, -5.831], [2.134, -1.984, -1.896], [1.843, -0.797, 0.247]]}

CS(=O)(=O)C=O

Bonds of each atom but hydrogen, with their lengths:
C1: S2 1.759, H7 1.085, H8 1.088, H9 1.085
S2: C1 1.759, O3 1.432, O4 1.432, C5 1.818
O3: S2 1.432
O4: S2 1.432
C5: S2 1.818, O6 1.196, H10 1.100
O6: C5 1.196

{"atoms": ["C", "S", "O", "O", "C", "O", "H", "H", "H", "H"],
 "positions": [[-0.708, -0.389, 1.03], [0.607, -0.449, -0.137], [1.85, -0.179, 0.521], [0.459, -1.604, -0.971], [0.274, 0.989, -1.198], [-0.66, 1.716, -1.024], [-0.647, 0.54, 1.588], [-0.548, -1.245, 1.682], [-1.653, -0.475, 0.504], [1.024, 1.097, -1.996]]}

C/C=C\[C@H](C=O)B(O)O

Bonds of each atom but hydrogen, with their lengths:
C1: C2 1.498, H10 1.088, H11 1.090, H12 1.090
C2: C1 1.498, C3 1.339, H13 1.083
C3: C2 1.339, C4 1.502, H14 1.083
C4: C3 1.502, C5 1.507, B7 1.613, H15 1.096
C5: C4 1.507, O6 1.211, H16 1.103
O6: C5 1.211
B7: C4 1.613, O8 1.357, O9 1.349
O8: B7 1.357, H17 0.959
O9: B7 1.349, H18 0.966

C4 [C@H]: H15, C5, B7 anticlockwise seen from C3
C2=C3 Z: C1 and C4 on the same side

{"atoms": ["C", "C", "C", "C", "C", "O", "B", "O", "O", "H", "H", "H", "H", "H", "H", "H", "H", "H"],
 "positions": [[1.01, -0.053, -1.734], [1.156, 1.091, -0.778], [0.612, 1.178, 0.442], [-0.239, 0.115, 1.076], [0.502, -1.172, 1.334], [-0.008, -2.142, 1.85], [-1.635, -0.18, 0.324], [-2.134, 0.69, -0.59], [-2.356, -1.284, 0.609], [0.359, -0.84, -1.358], [1.981, -0.496, -1.953], [0.596, 0.292, -2.682], [1.765, 1.919, -1.118], [0.806, 2.072, 1.021], [-0.563, 0.45, 2.068], [1.558, -1.2, 1.015], [-1.526, 1.413, -0.757], [-1.884, -1.852, 1.231]]}

C#CCCN(C)/C=C\F

Bonds of each atom but hydrogen, with their lengths:
C1: C2 1.206, H10 1.061
C2: C1 1.206, C3 1.459
C3: C2 1.459, C4 1.538, H11 1.091, H12 1.090
C4: C3 1.538, N5 1.449, H13 1.090, H14 1.090
N5: C4 1.449, C6 1.452, C7 1.385
C6: N5 1.452, H15 1.096, H16 1.088, H17 1.085
C7: N5 1.385, C8 1.335, H18 1.082
C8: C7 1.335, F9 1.353, H19 1.076
F9: C8 1.353

C7=C8 Z: N5 and F9 on the same side

{"atoms": ["C", "C", "C", "C", "N", "C", "C", "C", "F", "H", "H", "H", "H", "H", "H", "H", "H", "H", "H"],
 "positions": [[1.08, 3.782, 0.685], [1.001, 2.584, 0.576], [0.843, 1.143, 0.407], [-0.447, 0.816, -0.363], [-0.682, -0.602, -0.543], [0.228, -1.268, -1.458], [-1.092, -1.271, 0.598], [-0.95, -2.547, 0.965], [-0.279, -3.474, 0.243], [1.167, 4.834, 0.79], [1.706, 0.743, -0.128], [0.814, 0.656, 1.382], [-0.407, 1.285, -1.346], [-1.296, 1.246, 0.168], [1.207, -1.477, -1.013], [0.368, -0.626, -2.325], [-0.201, -2.209, -1.786], [-1.665, -0.667, 1.289], [-1.391, -2.948, 1.861]]}

C/N=C(\Br)CC1CC1

Bonds of each atom but hydrogen, with their lengths:
C1: N2 1.448, H9 1.090, H10 1.086, H11 1.090
N2: C1 1.448, C3 1.246
C3: N2 1.246, Br4 1.966, C5 1.497
Br4: C3 1.966
C5: C3 1.497, C6 1.509, H12 1.091, H13 1.090
C6: C5 1.509, C7 1.500, C8 1.500, H14 1.081
C7: C6 1.500, C8 1.505, H15 1.080, H16 1.082
C8: C6 1.500, C7 1.505, H17 1.079, H18 1.080

N2=C3 Z: C1 and Br4 on the same side

{"atoms": ["C", "N", "C", "Br", "C", "C", "C", "C", "H", "H", "H", "H", "H", "H", "H", "H", "H", "H"],
 "positions": [[2.879, 1.0, -0.961], [1.914, 0.116, -0.341], [1.005, 0.532, 0.402], [0.77, 2.438, 0.823], [-0.034, -0.326, 1.055], [-1.409, -0.095, 0.479], [-1.75, -0.732, -0.835], [-2.37, -1.246, 0.436], [2.379, 1.81, -1.493], [3.488, 0.428, -1.654], [3.522, 1.442, -0.2], [-0.033, -0.13, 2.128], [0.27, -1.36, 0.889], [-1.83, 0.882, 0.67], [-2.377, -0.182, -1.521], [-0.984, -1.338, -1.3], [-3.415, -1.041, 0.61], [-2.025, -2.198, 0.812]]}

CC(=O)CC[C@H](NC(C)=O)OC(C)=O

Bonds of each atom but hydrogen, with their lengths:
C1: C2 1.505, H15 1.090, H16 1.090, H17 1.085
C2: C1 1.505, O3 1.214, C4 1.514
O3: C2 1.214
C4: C2 1.514, C5 1.522, H18 1.094, H19 1.093
C5: C4 1.522, C6 1.515, H20 1.087, H21 1.091
C6: C5 1.515, N7 1.420, O11 1.447, H22 1.088
N7: C6 1.420, C8 1.368, H23 1.006
C8: N7 1.368, C9 1.507, O10 1.216
C9: C8 1.507, H24 1.088, H25 1.085, H26 1.089
O10: C8 1.216
O11: C6 1.447, C12 1.347
C12: O11 1.347, C13 1.499, O14 1.205
C13: C12 1.499, H27 1.084, H28 1.089, H29 1.086
O14: C12 1.205

C6 [C@H]: H22, N7, O11 anticlockwise seen from C5

{"atoms": ["C", "C", "O", "C", "C", "C", "N", "C", "C", "O", "O", "C", "C", "O", "H", "H", "H", "H", "H", "H", "H", "H", "H", "H", "H", "H", "H", "H", "H"],
 "positions": [[-3.971, -0.047, -0.449], [-2.536, -0.187, -0.882], [-2.059, 0.53, -1.738], [-1.737, -1.27, -0.189], [-0.267, -1.34, -0.579], [0.601, -0.388, 0.219], [0.216, 0.965, 0.026], [0.554, 1.936, 0.928], [0.162, 3.337, 0.535], [1.133, 1.681, 1.967], [1.976, -0.518, -0.213], [2.678, -1.507, 0.372], [4.123, -1.444, -0.023], [2.194, -2.317, 1.122], [-4.474, -1.014, -0.466], [-3.997, 0.31, 0.581], [-4.487, 0.658, -1.092], [-1.854, -1.139, 0.891], [-2.236, -2.215, -0.42], [0.113, -2.343, -0.4], [-0.153, -1.117, -1.641], [0.574, -0.615, 1.283], [-0.227, 1.212, -0.843], [-0.609, 3.357, -0.233], [-0.18, 3.864, 1.42], [1.046, 3.848, 0.157], [4.609, -2.377, 0.238], [4.593, -0.625, 0.519], [4.219, -1.241, -1.086]]}